## Enthalpies of isomers of C4H7N3, computed (isolated molecules, 298.15 K, ±1.4 kJ/mol)

isomer,enthalpy above the lowest of these (kJ/mol)
Nc1ccc(N)[nH]1,0.0
CNc1c[nH]cn1,2.3
N#CN1CCNC1,79.3
NNc1ccc[nH]1,105.0
C=C[C@H](C)N=[N+]=[N-],198.0
C=CCCN=[N+]=[N-],210.5